Acidities of CSC1CCC(N)C1, calculated (isolated molecules, 298.15 K, machine-learned potential, ±0.5 kcal/mol):

{"ion_formed": "CSC1CCC([NH-])C1", "atom": "N", "deprotonation_enthalpy_kcal_per_mol": 389.9}